## Conformers of CS(=O)(=O)[C@]12[C@@H](C(F)F)[C@H](NO)[C@H]1C[C@@H](F)C[C@@]2(Cl)C(F)F (computed, gas phase, atoms numbered as in the SMILES, hydrogens last, ±0.1 kcal/mol)

| conformer | shape | energy above the lowest (kcal/mol) |
| --- | --- | --- |
| 1 | C1-S2-C5-C6 143°; C5-C6-C7-F8 74°; C6-C10-N11-O12 -68°; C10-N11-O12-H30 120°; C17-C18-C20-F21 -51° | 0.00 |
| 2 | C1-S2-C5-C6 151°; C5-C6-C7-F8 70°; C6-C10-N11-O12 -162°; C10-N11-O12-H30 -124°; C17-C18-C20-F21 65° | 0.18 |
| 3 | C1-S2-C5-C6 143°; C5-C6-C7-F8 168°; C6-C10-N11-O12 -41°; C10-N11-O12-H30 -130°; C17-C18-C20-F21 57° | 0.63 |
| 4 | C1-S2-C5-C6 -67°; C5-C6-C7-F8 -176°; C6-C10-N11-O12 -39°; C10-N11-O12-H30 -123°; C17-C18-C20-F21 -43° | 1.62 |
| 5 | C1-S2-C5-C6 147°; C5-C6-C7-F8 74°; C6-C10-N11-O12 91°; C10-N11-O12-H30 -107°; C17-C18-C20-F21 66° | 1.67 |